**Vibrations (calculated, gas phase, harmonic)**

**O=C(Nc1nnn[nH]1)[C@@H]1CNC[C@@H](OC2C[C@@H]3CCC[C@H]3C2)C1, C15H24N6O2**

Harmonic vibrations (cm^-1): 2, 21, 36, 40, 68, 82, 102, 105, 108, 157, 182, 229, 231, 235, 251, 276, 316, 341, 357, 381, 394, 402, 439, 479, 496, 500, 546, 563, 596, 617, 645, 670, 687, 741, 756, 765, 776, 809, 830, 833, 841, 868, 876, 881, 902, 914, 945, 948, 959, 963, 972, 978, 998, 1003, 1013, 1026, 1043, 1045, 1071, 1083, 1093, 1119, 1122, 1129, 1138, 1142, 1144, 1146, 1155, 1165, 1188, 1202, 1224, 1237, 1250, 1252, 1256, 1274, 1279, 1283, 1299, 1300, 1309, 1316, 1319, 1325, 1327, 1333, 1351, 1355, 1368, 1371, 1380, 1395, 1398, 1411, 1418, 1436, 1462, 1484, 1487, 1489, 1492, 1500, 1502, 1505, 1516, 1520, 1565, 1651, 1736, 2978, 2979, 2979, 2995, 2996, 3010, 3041, 3041, 3043, 3044, 3048, 3065, 3086, 3090, 3092, 3102, 3104, 3112, 3114, 3117, 3120, 3333, 3542, 3631
Zero-point energy: 1066 kJ/mol
Entropy at 298.15 K (vibrations below 60 cm^-1 counted as 60): 610.8 J/(mol K)
Rotational constants (GHz): 0.456, 0.112, 0.104

**O=C(Nc1nnn[nH]1)[C@@H]1CNC[C@@H](O[C@@H]2C[C@H]3CCC[C@H]3C2)C1, C15H24N6O2**

Harmonic vibrations (cm^-1): 7, 17, 25, 47, 65, 78, 100, 103, 116, 149, 183, 194, 229, 252, 266, 276, 337, 354, 357, 375, 393, 402, 437, 470, 487, 526, 535, 548, 574, 616, 643, 684, 710, 732, 752, 754, 757, 783, 786, 834, 855, 857, 869, 886, 896, 905, 911, 929, 940, 945, 974, 987, 1006, 1008, 1017, 1030, 1037, 1046, 1051, 1063, 1068, 1083, 1085, 1114, 1127, 1134, 1148, 1153, 1162, 1166, 1191, 1203, 1206, 1212, 1219, 1252, 1264, 1272, 1276, 1296, 1309, 1312, 1319, 1324, 1328, 1339, 1349, 1350, 1352, 1357, 1360, 1362, 1374, 1379, 1382, 1396, 1408, 1417, 1452, 1479, 1489, 1491, 1494, 1496, 1503, 1507, 1509, 1513, 1558, 1645, 1743, 2980, 3016, 3020, 3022, 3035, 3036, 3040, 3042, 3043, 3047, 3051, 3065, 3078, 3089, 3092, 3095, 3097, 3099, 3102, 3106, 3110, 3522, 3635, 3642
Zero-point energy: 1066 kJ/mol
Entropy at 298.15 K (vibrations below 60 cm^-1 counted as 60): 612.9 J/(mol K)
Rotational constants (GHz): 0.338, 0.136, 0.106

**O=C(Nc1nnn[nH]1)N[C@@H]1CCCCCN1, C8H15N7O**

Harmonic vibrations (cm^-1): 35, 55, 61, 105, 111, 143, 160, 202, 282, 290, 312, 339, 357, 381, 396, 429, 496, 524, 561, 592, 642, 710, 730, 744, 753, 765, 784, 790, 845, 871, 882, 907, 951, 978, 993, 1011, 1031, 1042, 1050, 1082, 1087, 1112, 1130, 1154, 1163, 1196, 1215, 1244, 1256, 1274, 1291, 1305, 1329, 1356, 1367, 1372, 1379, 1400, 1400, 1406, 1430, 1465, 1474, 1486, 1491, 1494, 1503, 1510, 1515, 1576, 1662, 1757, 2975, 2984, 3028, 3037, 3038, 3041, 3077, 3082, 3088, 3090, 3097, 3415, 3509, 3631, 3633
Zero-point energy: 687 kJ/mol
Entropy at 298.15 K (vibrations below 60 cm^-1 counted as 60): 495.0 J/(mol K)
Rotational constants (GHz): 0.922, 0.316, 0.271

**O=C(Nc1nnn[nH]1)c1ccc(C(F)(F)F)s1, C7H4F3N5OS**

Harmonic vibrations (cm^-1): 6, 20, 40, 65, 90, 107, 155, 194, 194, 249, 332, 363, 372, 376, 384, 472, 496, 508, 561, 574, 638, 645, 687, 732, 736, 747, 753, 758, 780, 826, 893, 915, 1004, 1029, 1041, 1070, 1086, 1105, 1140, 1192, 1208, 1255, 1265, 1282, 1323, 1360, 1373, 1452, 1516, 1565, 1588, 1649, 1728, 3211, 3243, 3639, 3648
Zero-point energy: 333 kJ/mol
Entropy at 298.15 K (vibrations below 60 cm^-1 counted as 60): 509.5 J/(mol K)
Rotational constants (GHz): 1.813, 0.154, 0.145

**O=C(Nc1nnn[nH]1)c1ccccc1, C8H7N5O**

Harmonic vibrations (cm^-1): 41, 53, 94, 110, 176, 222, 298, 345, 378, 408, 424, 493, 531, 624, 640, 671, 699, 717, 743, 751, 788, 811, 861, 911, 949, 997, 1006, 1016, 1018, 1040, 1049, 1080, 1101, 1114, 1145, 1178, 1204, 1253, 1274, 1331, 1355, 1359, 1446, 1485, 1531, 1565, 1631, 1648, 1653, 1737, 3180, 3192, 3202, 3212, 3218, 3639, 3648
Zero-point energy: 408 kJ/mol
Entropy at 298.15 K (vibrations below 60 cm^-1 counted as 60): 435.6 J/(mol K)
Rotational constants (GHz): 2.586, 0.326, 0.292

**O=C(Nc1nnn[nH]1)c1cnncc1F, C6H4FN7O**

Harmonic vibrations (cm^-1): 30, 56, 102, 103, 146, 215, 244, 279, 344, 364, 382, 425, 541, 544, 558, 596, 638, 681, 724, 743, 748, 789, 798, 859, 924, 930, 977, 1006, 1020, 1047, 1081, 1117, 1151, 1176, 1239, 1255, 1275, 1296, 1354, 1371, 1465, 1474, 1569, 1592, 1646, 1649, 1740, 3209, 3215, 3623, 3643
Zero-point energy: 323 kJ/mol
Entropy at 298.15 K (vibrations below 60 cm^-1 counted as 60): 448.4 J/(mol K)
Rotational constants (GHz): 1.877, 0.312, 0.268